# Computed conformers (isolated molecules, atoms numbered as in the SMILES, hydrogens last, ±0.1 kcal/mol)

## C#CCC(=O)/C=C/CO

conformer	shape	energy above the lowest (kcal/mol)
1	C2-C3-C4-O5 -130°; C3-C4-C6-C7 177°; C6-C7-C8-O9 -3°; C7-C8-O9-H17 -65°	0.00
2	C2-C3-C4-O5 -130°; C3-C4-C6-C7 -180°; C6-C7-C8-O9 1°; C7-C8-O9-H17 180°	0.30
3	C2-C3-C4-O5 -115°; C3-C4-C6-C7 1°; C6-C7-C8-O9 3°; C7-C8-O9-H17 66°	0.37
4	C2-C3-C4-O5 -116°; C3-C4-C6-C7 3°; C6-C7-C8-O9 -3°; C7-C8-O9-H17 -65°	0.48
5	C2-C3-C4-O5 0°; C3-C4-C6-C7 -180°; C6-C7-C8-O9 0°; C7-C8-O9-H17 180°	0.96

## C=C(C)C(=C)CO/C=C\c1ccc(F)cc1

conformer	shape	energy above the lowest (kcal/mol)
1	C1-C2-C4-C5 179°; C2-C4-C6-O7 -63°; C4-C6-O7-C8 -68°; C6-O7-C8-C9 167°; C8-C9-C10-C11 -175°	0.00
2	C1-C2-C4-C5 179°; C2-C4-C6-O7 -62°; C4-C6-O7-C8 -64°; C6-O7-C8-C9 177°; C8-C9-C10-C11 3°	0.02
3	C1-C2-C4-C5 -180°; C2-C4-C6-O7 67°; C4-C6-O7-C8 -170°; C6-O7-C8-C9 177°; C8-C9-C10-C11 -3°	0.52
4	C1-C2-C4-C5 -178°; C2-C4-C6-O7 176°; C4-C6-O7-C8 170°; C6-O7-C8-C9 168°; C8-C9-C10-C11 175°	0.69
5	C1-C2-C4-C5 179°; C2-C4-C6-O7 -178°; C4-C6-O7-C8 -166°; C6-O7-C8-C9 -175°; C8-C9-C10-C11 -169°	0.75

## O=Cc1cc(F)cs1

conformer	shape	energy above the lowest (kcal/mol)
1	O1-C2-C3-C4 -180°	0.00
2	O1-C2-C3-C4 0°	0.90

## CC(=O)C1=C[C@H]1c1ccc(C(F)(F)F)cc1

conformer	shape	energy above the lowest (kcal/mol)
1	C1-C2-C4-C5 -158°; C5-C6-C7-C8 30°; C9-C10-C11-F12 -18°	0.00
2	C1-C2-C4-C5 10°; C5-C6-C7-C8 -144°; C9-C10-C11-F12 -33°	0.04

## CCc1ncc(NS(=O)(=O)c2cccc3c2CC3)nc1CNO

conformer	shape	energy above the lowest (kcal/mol)
1	C1-C2-C3-N4 90°; C5-C6-N7-S8 -69°; C6-N7-S8-O9 -177°; N7-S8-C11-C12 -98°; N19-C20-C21-N22 -53°	0.00
2	C1-C2-C3-N4 88°; C5-C6-N7-S8 71°; C6-N7-S8-O9 -67°; N7-S8-C11-C12 -112°; N19-C20-C21-N22 90°	1.96
3	C1-C2-C3-N4 -101°; C5-C6-N7-S8 59°; C6-N7-S8-O9 161°; N7-S8-C11-C12 -117°; N19-C20-C21-N22 68°	2.34
4	C1-C2-C3-N4 -83°; C5-C6-N7-S8 -169°; C6-N7-S8-O9 -54°; N7-S8-C11-C12 -93°; N19-C20-C21-N22 -4°; hydrogen bond O23-H···O9 2.20 Å	2.58
5	C1-C2-C3-N4 -72°; C5-C6-N7-S8 -47°; C6-N7-S8-O9 -165°; N7-S8-C11-C12 117°; N19-C20-C21-N22 106°	3.14

## CC(C)(C)C/C=C/c1cccc(C(=O)O)c1

conformer	shape	energy above the lowest (kcal/mol)
1	C1-C2-C5-C6 63°; C2-C5-C6-C7 -114°; C6-C7-C8-C9 -171°; C11-C12-C13-O14 180°; C12-C13-O15-H33 180°	0.00
2	C1-C2-C5-C6 -180°; C2-C5-C6-C7 116°; C6-C7-C8-C9 -170°; C11-C12-C13-O14 -179°; C12-C13-O15-H33 180°	0.00
3	C1-C2-C5-C6 61°; C2-C5-C6-C7 -113°; C6-C7-C8-C9 173°; C11-C12-C13-O14 1°; C12-C13-O15-H33 -180°	0.07
4	C1-C2-C5-C6 59°; C2-C5-C6-C7 111°; C6-C7-C8-C9 -14°; C11-C12-C13-O14 179°; C12-C13-O15-H33 180°	0.08
5	C1-C2-C5-C6 179°; C2-C5-C6-C7 -117°; C6-C7-C8-C9 -21°; C11-C12-C13-O14 0°; C12-C13-O15-H33 -180°	0.24